Computed enthalpies of homolysis (gas phase, 298.15 K, ±1.8 kJ/mol):

C=C(CO)C1CO1

bond  radicals formed         enthalpy of homolysis (kJ/mol)
C-H   C=C([CH]O)C1CO1 + [H]   334.7
C-O   [CH2]C(=C)C1CO1 + [OH]  339.9
C-H   C=C(CO)[C]1CO1 + [H]    401.0
C-C   C=[C]C1CO1 + [CH2]O     408.4
C-H   C=C(CO)C1[CH]O1 + [H]   434.3
O-H   C=C(C[O])C1CO1 + [H]    447.6
C-C   C=[C]CO + [CH]1CO1      449.6
C-H   [CH]=C(CO)C1CO1 + [H]   468.6

C=C(Cc1ccccc1)C1CO1

bond  radicals formed               enthalpy of homolysis (kJ/mol)
C-H   C=C([CH]c1ccccc1)C1CO1 + [H]  347.4
C-C   C=[C]C1CO1 + [CH2]c1ccccc1    369.4
C-C   [CH2]C(=C)C1CO1 + [c]1ccccc1  374.8
C-H   C=C(Cc1ccccc1)[C]1CO1 + [H]   398.3
C-H   C=C(Cc1ccccc1)C1[CH]O1 + [H]  436.1
C-C   C=[C]Cc1ccccc1 + [CH]1CO1     442.3
C-H   C=C(Cc1c[c]ccc1)C1CO1 + [H]   470.8
C-H   C=C(Cc1[c]cccc1)C1CO1 + [H]   471.1
C-H   [CH]=C(Cc1ccccc1)C1CO1 + [H]  471.7
C-H   C=C(Cc1cc[c]cc1)C1CO1 + [H]   472.6

C=C(F)C1CO1

bond  radicals formed       enthalpy of homolysis (kJ/mol)
C-H   C=C(F)[C]1CO1 + [H]   408.5
C-H   C=C(F)C1[CH]O1 + [H]  437.7
C-C   C=[C]F + [CH]1CO1     458.9
C-H   [CH]=C(F)C1CO1 + [H]  483.8
C-F   C=[C]C1CO1 + [F]      516.4

C=C(N)C1CO1

bond  radicals formed       enthalpy of homolysis (kJ/mol)
N-H   C=C([NH])C1CO1 + [H]  378.3
C-H   C=C(N)[C]1CO1 + [H]   416.4
C-N   C=[C]C1CO1 + [NH2]    434.9
C-H   C=C(N)C1[CH]O1 + [H]  435.5
C-C   C=[C]N + [CH]1CO1     447.2
C-H   [CH]=C(N)C1CO1 + [H]  477.0

C=C(O)C1CO1

bond  radicals formed       enthalpy of homolysis (kJ/mol)
O-H   C=C([O])C1CO1 + [H]   360.5
C-H   C=C(O)[C]1CO1 + [H]   416.9
C-H   C=C(O)C1[CH]O1 + [H]  437.8
C-C   C=[C]O + [CH]1CO1     455.9
C-O   C=[C]C1CO1 + [OH]     465.6
C-H   [CH]=C(O)C1CO1 + [H]  483.2

C=C(OC(F)(F)F)C1CO1

bond  radicals formed               enthalpy of homolysis (kJ/mol)
C-O   C=C([O])C1CO1 + F[C](F)F      324.6
C-H   C=C(OC(F)(F)F)[C]1CO1 + [H]   404.3
C-H   C=C(OC(F)(F)F)C1[CH]O1 + [H]  438.3
C-O   C=[C]C1CO1 + [O]C(F)(F)F      450.3
C-C   C=[C]OC(F)(F)F + [CH]1CO1     452.9
C-H   [CH]=C(OC(F)(F)F)C1CO1 + [H]  484.4
C-F   C=C(O[C](F)F)C1CO1 + [F]      531.6

C=C(S)C1CO1

bond  radicals formed       enthalpy of homolysis (kJ/mol)
S-H   C=C([S])C1CO1 + [H]   337.2
C-S   C=[C]C1CO1 + [SH]     357.0
C-H   C=C(S)[C]1CO1 + [H]   400.1
C-C   C=[C]S + [CH]1CO1     426.1
C-H   C=C(S)C1[CH]O1 + [H]  436.6
C-H   [CH]=C(S)C1CO1 + [H]  474.5

C=C(SC)C1CO1

bond  radicals formed         enthalpy of homolysis (kJ/mol)
C-S   C=C([S])C1CO1 + [CH3]   279.4
C-S   C=[C]C1CO1 + C[S]       348.4
C-H   [CH2]SC(=C)C1CO1 + [H]  393.0
C-H   C=C(SC)[C]1CO1 + [H]    397.8
C-C   C=[C]SC + [CH]1CO1      418.0
C-H   C=C(SC)C1[CH]O1 + [H]   437.3
C-H   [CH]=C(SC)C1CO1 + [H]   467.3